# Reaction energies (calculated, isolated molecules, 298.15 K, from a machine-learned potential, ±0.03 eV)

| reaction | ΔH (eV) | Gibbs energy of reaction (eV) |
| --- | --- | --- |
| C=CCOC(C=C)c1ccc(N)cc1 + C (methane) = C=CCOCC=C + Cc1ccc(N)cc1 | 0.294 | 0.154 |
| C=CCOC(C=C)c1ccc(OC)cc1 + ClCl (chlorine) = C=CCOC(C=C)c1ccc(OC)cc1Cl + Cl (hydrogen chloride) | -1.278 | -1.242 |
| C=CCOC(C=C)c1ccccc1 + C (methane) = C=C (ethylene) + C=CC(OCC)c1ccccc1 | 0.162 | 0.108 |
| C=CCOC(N)C=C + Br (hydrogen bromide) = C=CC(N)OCCCBr | -0.745 | -0.278 |
| C=CCOC(O)C=C + C (methane) = C=CC (propene) + C=CC(O)OC | 0.175 | 0.084 |
| C=CCOC([SiH3])C=C + Br (hydrogen bromide) = C=CC([SiH3])OCCCBr | -0.783 | -0.320 |